Reaction enthalpies from bond strengths, computed (gas phase, 298.15 K, bond dissociation enthalpies in kJ/mol, ±2 kJ/mol)

OCc1ccccc1F + O -> OO + Cc1ccccc1F; broken O-C in OCc1ccccc1F 338.8, O-H in O 496.4; formed O-O in OO 209.5, C-H in Cc1ccccc1F 377.1; ΔH 835.2 - 586.6 = 248.6 kJ/mol

Oc1ccccc1O + S -> Oc1ccccc1S + O; broken C-O in Oc1ccccc1O 470.5, S-H in S 380.5; formed C-S in Oc1ccccc1S 380.3, O-H in O 496.4; ΔH 851.0 - 876.7 = -25.7 kJ/mol